Geometry, calculated (gas phase, Å, at the energy minimum):

CC#CC/C(=N\C)C1CCC1, C10H15N:

Rotational constants (GHz): 1.597, 0.590, 0.499

26
C10H15N
H -1.376 -1.005 -4.626
C -0.920 -2.176 1.523
H 2.595 1.759 0.142
H 1.685 -0.639 -0.827
H -1.189 -2.561 0.537
N -0.631 -0.748 1.508
H 1.202 3.698 0.874
C 0.114 -0.290 0.585
H -1.028 2.671 1.379
H 1.640 3.210 2.521
C -0.136 -1.249 -1.669
H 1.018 -2.113 -0.142
H -1.748 -2.356 2.203
C -1.817 -1.438 -3.730
C 1.861 1.615 0.933
C 0.426 1.170 0.529
H -2.746 -0.910 -3.520
C -0.898 -1.334 -2.600
C 1.226 2.866 1.577
H -0.059 -2.737 1.891
C -0.123 2.115 1.610
H -2.057 -2.479 -3.938
H 2.269 0.945 1.690
H -0.264 1.568 2.540
C 0.757 -1.124 -0.517
H 0.200 1.543 -0.474

C#CCC[C@@](N)(C#N)C(C)C, C9H14N2:

Rotational constants (GHz): 1.655, 0.764, 0.666

25
C9H14N2
C -2.349 -0.324 0.361
H -0.949 -1.667 2.252
H -2.599 0.318 -0.482
N 2.068 1.315 1.661
H -0.094 -0.300 2.991
H 0.781 -1.750 0.868
H -1.281 1.236 1.378
C -1.136 0.179 1.135
H 1.913 1.815 -1.150
H -2.168 -1.331 -0.011
C 1.998 0.095 -2.334
N 0.493 -1.286 0.018
H 0.979 1.882 -2.629
C -0.988 -0.594 2.441
H 1.261 -1.347 -0.638
H -0.562 1.789 -0.827
C 2.605 -0.844 -2.784
C -0.027 0.862 -1.041
H -0.661 0.245 -1.675
H -3.216 -0.352 1.021
C 1.254 1.234 -1.796
H 3.144 -1.667 -3.184
C 0.158 0.108 0.286
C 1.228 0.792 1.060
H -1.851 -0.410 3.079

N#CCCC(=O)OCc1ccccc1, C11H11NO2:

Rotational constants (GHz): 1.528, 0.285, 0.277

25
C11H11NO2
C 2.488 -2.726 -3.222
C 1.557 -1.893 -1.102
H 2.015 -2.701 -0.532
H 0.392 -0.378 2.786
C -0.675 2.014 0.691
O 1.843 0.411 -0.474
C -0.743 0.831 1.424
C 0.505 0.100 1.817
H -4.118 0.557 1.665
H 3.369 -1.226 -2.071
C -1.990 0.312 1.772
C 2.371 -1.561 -2.347
C -3.155 0.965 1.390
C -1.841 2.671 0.313
H 1.367 0.761 1.826
H -3.986 2.657 0.364
H 0.292 2.409 0.411
H 1.905 -0.748 -2.898
H 0.556 -2.231 -1.369
H -2.045 -0.606 2.343
N 2.565 -3.663 -3.896
C -3.081 2.146 0.659
H -1.781 3.589 -0.254
C 1.422 -0.687 -0.211
O 0.769 -1.002 0.914